**Bonds broken and formed (computed, gas phase, 298.15 K, bond dissociation enthalpies in kJ/mol, ±3 kJ/mol)**

COP(OC)OCc1ccc(C#N)cc1 + ClCl → COP(OC)OCCl + N#Cc1ccc(Cl)cc1: ΔH -84.5 kJ/mol
  broken: C-C in COP(OC)OCc1ccc(C#N)cc1 425.9, Cl-Cl in ClCl 242.0
  formed: C-Cl in COP(OC)OCCl 348.4, C-Cl in N#Cc1ccc(Cl)cc1 404.0